Calculated bond strengths (gas phase, 298.15 K, ±2 kJ/mol)

CC(=O)c1ccon1:

| bond | radicals formed | bond dissociation enthalpy (kJ/mol) |
| --- | --- | --- |
| C-H | CC(=O)c1[c]con1 + [H] (hydrogen atom) | 514.8 |
| C-H | CC(=O)c1c[c]on1 + [H] (hydrogen atom) | 499.6 |
| C-C | C[C]=O (acetyl radical) + [c]1ccon1 | 426.7 |
| C-H | [CH2]C(=O)c1ccon1 + [H] (hydrogen atom) | 401.1 |
| C-C | [CH3] (methyl radical) + O=[C]c1ccon1 | 372.8 |

CC(C)(C)c1ccno1:

| bond | radicals formed | bond dissociation enthalpy (kJ/mol) |
| --- | --- | --- |
| C-H | CC(C)(C)c1[c]cno1 + [H] (hydrogen atom) | 506.6 |
| C-H | CC(C)(C)c1c[c]no1 + [H] (hydrogen atom) | 487.5 |
| C-C | C[C](C)C (tert-butyl radical) + [c]1ccno1 | 457.3 |
| C-H | [CH2]C(C)(C)c1ccno1 + [H] (hydrogen atom) | 431.3 |
| C-C | [CH3] (methyl radical) + C[C](C)c1ccno1 | 314.5 |

CC(C)c1cc(F)on1:

| bond | radicals formed | bond dissociation enthalpy (kJ/mol) |
| --- | --- | --- |
| C-F | CC(C)c1c[c]on1 + [F] (fluorine atom) | 540.0 |
| C-H | CC(C)c1[c]c(F)on1 + [H] (hydrogen atom) | 512.1 |
| C-C | C[CH]C (isopropyl radical) + Fc1c[c]no1 | 451.4 |
| C-H | [CH2]C(C)c1cc(F)on1 + [H] (hydrogen atom) | 427.6 |
| C-H | C[C](C)c1cc(F)on1 + [H] (hydrogen atom) | 367.6 |
| C-C | [CH3] (methyl radical) + C[CH]c1cc(F)on1 | 335.0 |

CC(C)c1cc(O)no1:

| bond | radicals formed | bond dissociation enthalpy (kJ/mol) |
| --- | --- | --- |
| C-H | CC(C)c1[c]c(O)no1 + [H] (hydrogen atom) | 511.2 |
| C-O | CC(C)c1c[c]no1 + [OH] (hydroxyl radical) | 489.7 |
| C-C | C[CH]C (isopropyl radical) + Oc1c[c]on1 | 460.4 |
| C-H | [CH2]C(C)c1cc(O)no1 + [H] (hydrogen atom) | 430.4 |
| O-H | CC(C)c1cc([O])no1 + [H] (hydrogen atom) | 383.8 |
| C-H | C[C](C)c1cc(O)no1 + [H] (hydrogen atom) | 353.6 |
| C-C | [CH3] (methyl radical) + C[CH]c1cc(O)no1 | 319.2 |

CC(C)c1ccno1:

| bond | radicals formed | bond dissociation enthalpy (kJ/mol) |
| --- | --- | --- |
| C-H | CC(C)c1[c]cno1 + [H] (hydrogen atom) | 507.4 |
| C-H | CC(C)c1c[c]no1 + [H] (hydrogen atom) | 487.6 |
| C-C | C[CH]C (isopropyl radical) + [c]1ccno1 | 460.4 |
| C-H | [CH2]C(C)c1ccno1 + [H] (hydrogen atom) | 430.1 |
| C-H | C[C](C)c1ccno1 + [H] (hydrogen atom) | 353.3 |
| C-C | [CH3] (methyl radical) + C[CH]c1ccno1 | 318.3 |

CCc1cc(Br)no1:

| bond | radicals formed | bond dissociation enthalpy (kJ/mol) |
| --- | --- | --- |
| C-H | CCc1[c]c(Br)no1 + [H] (hydrogen atom) | 512.2 |
| C-C | [CH2]C (ethyl radical) + Brc1c[c]on1 | 467.7 |
| C-H | [CH2]Cc1cc(Br)no1 + [H] (hydrogen atom) | 428.7 |
| C-H | C[CH]c1cc(Br)no1 + [H] (hydrogen atom) | 363.6 |
| C-Br | CCc1c[c]no1 + [Br] (bromine atom) | 346.9 |
| C-C | [CH3] (methyl radical) + [CH2]c1cc(Br)no1 | 326.9 |